Bonds broken and formed (calculated, gas phase, 298.15 K, bond dissociation enthalpies in kJ/mol, from a machine-learned potential, ±2 kJ/mol)

C#Cc1cccc(OCN(C)C)c1 + [H][H] -> CNC + C#Cc1cccc(OC)c1
Broken: N-C in C#Cc1cccc(OCN(C)C)c1 343.8, H-H in [H][H] 435.4
Formed: N-H in CNC 392.6, C-H in C#Cc1cccc(OC)c1 409.5
ΔH = 779.2 - 802.1 = -22.9 kJ/mol